**Reaction energies (calculated, gas phase, 298.15 K, from a machine-learned potential, ±3 kJ/mol)**

reaction: type | heat of reaction (kJ/mol)
NN1CCC(C2CC2)C1 + [H][H] = CC(C)C1CCN(N)C1: opening of the three-membered ring with hydrogen | -157.8
NN1CCC(C2CC2)C1 + ClCl = NN1CCC(Cl)(C2CC2)C1 + Cl: chlorination of a saturated carbon | -132.7
NN1CCC(C2CC2)C1 + ClCl = NN1CCC(C2CC2)C1Cl + Cl: chlorination of a saturated carbon | -156.9
NN1CCC(C2CC2)C1 + [H][H] = CCCC1CCN(N)C1: opening of the three-membered ring with hydrogen | -150.8